Conformers (computed, gas phase, atoms numbered as in the SMILES, hydrogens last, machine-learned potential, ±0.1 kcal/mol)

CC(=O)CC=C=Cc1ccc(N)cc1

conformer	shape	ΔE (kcal/mol)
1	C1-C2-C4-C5 -86°; C2-C4-C5-C6 103°; C6-C7-C8-C9 -8°; C10-C11-N12-H24 -27°	0.00
2	C1-C2-C4-C5 88°; C2-C4-C5-C6 -105°; C6-C7-C8-C9 -173°; C10-C11-N12-H24 157°	0.05
3	C1-C2-C4-C5 172°; C2-C4-C5-C6 -123°; C6-C7-C8-C9 -177°; C10-C11-N12-H24 -155°	0.23
4	C1-C2-C4-C5 -87°; C2-C4-C5-C6 113°; C6-C7-C8-C9 -2°; C10-C11-N12-H24 27°	0.38
5	C1-C2-C4-C5 169°; C2-C4-C5-C6 -130°; C6-C7-C8-C9 -1°; C10-C11-N12-H24 -27°	0.52

C[C@H](c1cnncc1C(C)(F)F)[C@]1(C)CCC[C@H]1S(C)(=O)=O

conformer	shape	ΔE (kcal/mol)
1	C1-C2-C3-C4 -59°; C7-C8-C9-C10 107°; C1-C2-C13-C14 -175°; C17-C18-S19-C20 -64°	0.00
2	C1-C2-C3-C4 -61°; C7-C8-C9-C10 108°; C1-C2-C13-C14 179°; C17-C18-S19-C20 58°	1.16
3	C1-C2-C3-C4 -62°; C7-C8-C9-C10 1°; C1-C2-C13-C14 -176°; C17-C18-S19-C20 -66°	1.35
4	C1-C2-C3-C4 -53°; C7-C8-C9-C10 -75°; C1-C2-C13-C14 -171°; C17-C18-S19-C20 -66°	2.10
5	C1-C2-C3-C4 -55°; C7-C8-C9-C10 0°; C1-C2-C13-C14 -71°; C17-C18-S19-C20 -68°	2.39

C[C@H](c1cnncc1C(C)(F)F)[C@]1(C)CCC[C@@H]1S(C)(=O)=O

conformer	shape	ΔE (kcal/mol)
1	C1-C2-C3-C4 -59°; C7-C8-C9-C10 108°; C1-C2-C13-C14 171°; C17-C18-S19-C20 63°	0.00
2	C1-C2-C3-C4 -66°; C7-C8-C9-C10 3°; C1-C2-C13-C14 170°; C17-C18-S19-C20 168°	0.79
3	C1-C2-C3-C4 -58°; C7-C8-C9-C10 104°; C1-C2-C13-C14 -65°; C17-C18-S19-C20 66°	1.10
4	C1-C2-C3-C4 -89°; C7-C8-C9-C10 -96°; C1-C2-C13-C14 48°; C17-C18-S19-C20 53°	1.27
5	C1-C2-C3-C4 -90°; C7-C8-C9-C10 -74°; C1-C2-C13-C14 38°; C17-C18-S19-C20 128°	2.34

C=C(Cl)[C@H]1[C@H](OC(=O)C2(/C=N\O)CC2)[C@](F)(Br)O[C@H]1NO

conformer	shape	ΔE (kcal/mol)
1	C1-C2-C4-C5 -3°; C4-C5-O6-C7 126°; C5-O6-C7-O8 0°; O6-C7-C9-C10 17°; C7-C9-C10-N11 64°	0.00
2	C1-C2-C4-C5 -6°; C4-C5-O6-C7 125°; C5-O6-C7-O8 -8°; O6-C7-C9-C10 -22°; C7-C9-C10-N11 -60°	0.16
3	C1-C2-C4-C5 5°; C4-C5-O6-C7 163°; C5-O6-C7-O8 -1°; O6-C7-C9-C10 18°; C7-C9-C10-N11 65°	0.25
4	C1-C2-C4-C5 -15°; C4-C5-O6-C7 121°; C5-O6-C7-O8 4°; O6-C7-C9-C10 14°; C7-C9-C10-N11 65°	0.70

CP(C)c1ccc(S(C)(=O)=O)cc1

conformer	shape	ΔE (kcal/mol)
1	C1-P2-C4-C5 -165°; C6-C7-S8-C9 -85°	0.00
2	C1-P2-C4-C5 -169°; C6-C7-S8-C9 88°	0.13

CN(C)[C@H]1C[C@H]1[N+](=O)[O-]

conformer	shape	ΔE (kcal/mol)
1	C1-N2-C4-C5 79°; C5-C6-N7-O8 -7°	0.00
2	C1-N2-C4-C5 -134°; C5-C6-N7-O8 -161°	3.47